Calculated electron affinities of radicals (gas phase, 298.15 K, machine-learned potential, ±2 kJ/mol)

radical	anion	electron affinity (kJ/mol)
CC[C](O)C(=O)OCBr	CC[C-](O)C(=O)OCBr	165.5
CCC([O])C(=O)OCBr	CCC([O-])C(=O)OCBr	273.4
CC[C](O)C(=O)OCC#N	CC[C-](O)C(=O)OCC#N	162.4
CCC([O])C(=O)OCC#N	CCC([O-])C(=O)OCC#N	266.3
CCC(O)C(=O)O[CH]C#N	CCC(O)C(=O)O[CH-]C#N	196.0
CC[C](O)C(=O)OCC(=O)OC	CC[C-](O)C(=O)OCC(=O)OC	138.6
CCC([O])C(=O)OCC(=O)OC	CCC([O-])C(=O)OCC(=O)OC	243.7
CCC(O)C(=O)O[CH]C(=O)OC	CCC(O)C(=O)O[CH-]C(=O)OC	193.9
CC[C](O)C(=O)OCC(C)(C)C	CC[C-](O)C(=O)OCC(C)(C)C	117.4
CCC([O])C(=O)OCC(C)(C)C	CCC([O-])C(=O)OCC(C)(C)C	243.0
CC[C](O)C(=O)OCC(C)C	CC[C-](O)C(=O)OCC(C)C	113.1
CCC([O])C(=O)OCC(C)C	CCC([O-])C(=O)OCC(C)C	229.0
CC[C](O)C(=O)OCC(F)(F)F	CC[C-](O)C(=O)OCC(F)(F)F	150.9
CCC([O])C(=O)OCC(F)(F)F	CCC([O-])C(=O)OCC(F)(F)F	250.8